Computed positions (bohr), relaxed molecules. Atoms in the order of the SMILES, hydrogens last

C=C/C=C(\Cl)C(=O)C1CC1

Bonds of each atom but hydrogen, with their lengths:
C1: C2 2.534, H11 2.043, H12 2.041
C2: C1 2.534, C3 2.728, H13 2.044
C3: C2 2.728, C4 2.539, H14 2.048
C4: C3 2.539, Cl5 3.275, C6 2.834
Cl5: C4 3.275
C6: C4 2.834, O7 2.301, C8 2.794
O7: C6 2.301
C8: C6 2.794, C9 2.863, C10 2.870, H15 2.033
C9: C8 2.863, C10 2.802, H16 2.039, H17 2.038
C10: C8 2.870, C9 2.802, H18 2.037, H19 2.038

Angles: C1–C2–C3 122°, C2–C3–C4 127°, C3–C4–Cl5 121°, C3–C4–C6 120°, Cl5–C4–C6 118°, C4–C6–O7 119°, C4–C6–C8 120°, O7–C6–C8 121°, C6–C8–C9 116°, C6–C8–C10 116°, C9–C8–C10 59°, C8–C9–C10 61°, C8–C10–C9 61°

C3=C4 Z: C2 and Cl5 on the same side

19
C=C/C=C(\Cl)C(=O)C1CC1
C 5.869 -3.530 4.150
C 5.100 -1.867 2.400
C 2.461 -1.537 1.791
C 1.491 0.062 0.074
Cl 3.421 2.024 -1.701
C -1.310 0.191 -0.336
O -2.683 -1.104 0.981
C -2.351 1.880 -2.303
C -4.824 1.057 -3.487
C -4.830 3.168 -1.644
H 4.526 -4.688 5.165
H 7.847 -3.763 4.597
H 6.467 -0.722 1.400
H 1.082 -2.671 2.794
H -1.042 2.911 -3.468
H -5.542 -0.740 -2.845
H -5.064 1.484 -5.465
H -5.071 5.071 -2.329
H -5.543 2.773 0.224

O=CN(CCl)COC(F)(F)F

Bonds of each atom but hydrogen, with their lengths:
O1: C2 2.276
C2: O1 2.276, N3 2.600, H12 2.077
N3: C2 2.600, C4 2.696, C6 2.673
C4: N3 2.696, Cl5 3.393, H13 2.047, H14 2.048
Cl5: C4 3.393
C6: N3 2.673, O7 2.728, H15 2.055, H16 2.058
O7: C6 2.728, C8 2.537
C8: O7 2.537, F9 2.489, F10 2.528, F11 2.528
F9: C8 2.489
F10: C8 2.528
F11: C8 2.528

Angles: O1–C2–N3 124°, C2–N3–C4 120°, C2–N3–C6 121°, C4–N3–C6 119°, N3–C4–Cl5 112°, N3–C6–O7 108°, C6–O7–C8 115°, O7–C8–F9 108°, O7–C8–F10 112°, O7–C8–F11 112°, F9–C8–F10 108°, F9–C8–F11 109°, F10–C8–F11 107°

16
O=CN(CCl)COC(F)(F)F
O 3.747 3.645 3.290
C 1.820 3.173 2.174
N 1.488 1.113 0.622
C 3.512 -0.629 0.254
Cl 4.959 -0.239 -2.790
C -0.819 0.716 -0.668
O -2.128 -1.330 0.575
C -4.005 -2.367 -0.780
F -5.114 -4.107 0.612
F -3.169 -3.453 -2.904
F -5.734 -0.658 -1.473
H 0.113 4.351 2.287
H 4.947 -0.268 1.669
H 2.830 -2.559 0.330
H -1.972 2.414 -0.567
H -0.472 0.200 -2.630

O=CC=C=CCCc1ccccc1

Bonds of each atom but hydrogen, with their lengths:
O1: C2 2.287
C2: O1 2.287, C3 2.787, H14 2.084
C3: C2 2.787, C4 2.484, H15 2.045
C4: C3 2.484, C5 2.468
C5: C4 2.468, C6 2.846, H16 2.051
C6: C5 2.846, C7 2.882, H17 2.064, H18 2.063
C7: C6 2.882, C8 2.853, H19 2.064, H20 2.063
C8: C7 2.853, C9 2.636, C13 2.635
C9: C8 2.636, C10 2.629, H21 2.045
C10: C9 2.629, C11 2.627, H22 2.043
C11: C10 2.627, C12 2.627, H23 2.041
C12: C11 2.627, C13 2.628, H24 2.042
C13: C8 2.635, C12 2.628, H25 2.045

Angles: O1–C2–C3 123°, C2–C3–C4 120°, C3–C4–C5 176°, C4–C5–C6 125°, C5–C6–C7 115°, C6–C7–C8 115°, C7–C8–C9 121°, C7–C8–C13 120°, C9–C8–C13 118°, C8–C9–C10 121°, C9–C10–C11 120°, C10–C11–C12 119°, C11–C12–C13 120°, C8–C13–C12 121°

25
O=CC=C=CCCc1ccccc1
O 5.934 1.627 3.238
C 3.931 2.185 2.285
C 1.639 2.745 3.768
C -0.481 3.298 2.598
C -2.508 3.799 1.283
C -4.357 1.852 0.340
C -3.526 -0.881 0.725
C -1.142 -1.603 -0.667
C -0.779 -0.964 -3.199
C 1.430 -1.633 -4.457
C 3.316 -2.963 -3.201
C 2.970 -3.629 -0.684
C 0.758 -2.952 0.564
H 3.695 2.292 0.217
H 1.774 2.636 5.806
H -2.903 5.764 0.847
H -6.167 2.152 1.285
H -4.702 2.218 -1.661
H -5.067 -2.114 0.121
H -3.245 -1.229 2.739
H -2.225 0.071 -4.209
H 1.678 -1.110 -6.416
H 5.040 -3.468 -4.170
H 4.429 -4.646 0.320
H 0.515 -3.445 2.534

NC(=O)[C@H]1O[C@H]1Br

Bonds of each atom but hydrogen, with their lengths:
N1: C2 2.548, H8 1.896, H9 1.896
C2: N1 2.548, O3 2.295, C4 2.840
O3: C2 2.295
C4: C2 2.840, O5 2.728, C6 2.762, H10 2.045
O5: C4 2.728, C6 2.643
C6: C4 2.762, O5 2.643, Br7 3.608, H11 2.040
Br7: C6 3.608

Angles: N1–C2–O3 125°, N1–C2–C4 115°, O3–C2–C4 119°, C2–C4–O5 118°, C2–C4–C6 122°, O5–C4–C6 58°, C4–O5–C6 62°, C4–C6–O5 61°, C4–C6–Br7 122°, O5–C6–Br7 118°

11
NC(=O)[C@H]1O[C@H]1Br
N -2.840 -0.353 1.478
C -1.894 -0.228 -0.885
O -2.904 -1.062 -2.769
C 0.586 1.135 -1.120
O 1.791 2.000 1.170
C 2.943 0.043 -0.182
Br 3.051 -3.218 1.357
H -4.376 -1.425 1.772
H -1.773 0.201 2.944
H 0.677 2.426 -2.704
H 4.734 0.476 -1.058

CC#C[C@H](F)CCC(C)=O

Bonds of each atom but hydrogen, with their lengths:
C1: C2 2.755, H11 2.058, H12 2.056, H13 2.055
C2: C1 2.755, C3 2.278
C3: C2 2.278, C4 2.758
C4: C3 2.758, F5 2.646, C6 2.868, H14 2.059
F5: C4 2.646
C6: C4 2.868, C7 2.871, H15 2.059, H16 2.058
C7: C6 2.871, C8 2.860, H17 2.064, H18 2.064
C8: C7 2.860, C9 2.845, O10 2.290
C9: C8 2.845, H19 2.051, H20 2.059, H21 2.060
O10: C8 2.290

Angles: C1–C2–C3 179°, C2–C3–C4 178°, C3–C4–F5 109°, C3–C4–C6 112°, F5–C4–C6 108°, C4–C6–C7 113°, C6–C7–C8 114°, C7–C8–C9 116°, C7–C8–O10 122°, C9–C8–O10 122°

C4 [C@H]: H14, F5, C6 anticlockwise seen from C3

21
CC#C[C@H](F)CCC(C)=O
C 6.582 1.544 -5.583
C 4.544 0.624 -3.973
C 2.869 -0.160 -2.643
C 0.831 -1.020 -0.995
F -0.424 -3.049 -2.140
C -1.085 1.050 -0.476
C -3.243 0.157 1.193
C -2.479 -0.358 3.901
C -4.475 -1.500 5.576
O -0.381 0.128 4.681
H 6.906 0.241 -7.143
H 6.120 3.388 -6.367
H 8.329 1.713 -4.514
H 1.607 -1.737 0.772
H -0.092 2.614 0.422
H -1.817 1.710 -2.283
H -4.115 -1.546 0.419
H -4.739 1.578 1.248
H -3.792 -1.608 7.507
H -4.941 -3.388 4.898
H -6.204 -0.382 5.497

CC#C[C@@H]1C=C[C@@H](C(N)=O)C=C1

Bonds of each atom but hydrogen, with their lengths:
C1: C2 2.758, H13 2.057, H14 2.057, H15 2.059
C2: C1 2.758, C3 2.280
C3: C2 2.280, C4 2.780
C4: C3 2.780, C5 2.845, C12 2.845, H16 2.073
C5: C4 2.845, C6 2.517, H17 2.045
C6: C5 2.517, C7 2.839, H18 2.043
C7: C6 2.839, C8 2.897, C11 2.831, H19 2.065
C8: C7 2.897, N9 2.564, O10 2.296
N9: C8 2.564, H20 1.894, H21 1.895
O10: C8 2.296
C11: C7 2.831, C12 2.518, H22 2.048
C12: C4 2.845, C11 2.518, H23 2.046

Angles: C1–C2–C3 180°, C2–C3–C4 179°, C3–C4–C5 111°, C3–C4–C12 110°, C5–C4–C12 112°, C4–C5–C6 124°, C5–C6–C7 124°, C6–C7–C8 107°, C6–C7–C11 112°, C8–C7–C11 114°, C7–C8–N9 116°, C7–C8–O10 121°, N9–C8–O10 123°, C7–C11–C12 124°, C4–C12–C11 124°

C7 [C@@H]: H19, C8, C11 clockwise seen from C6

23
CC#C[C@@H]1C=C[C@@H](C(N)=O)C=C1
C -4.410 -2.054 -7.334
C -3.346 -1.865 -4.797
C -2.458 -1.694 -2.704
C -1.346 -1.433 -0.170
C -2.075 1.057 0.998
C -0.414 2.717 1.903
C 2.394 2.298 1.906
C 3.300 2.500 4.650
N 3.657 0.270 5.865
O 3.615 4.539 5.657
C 3.129 -0.116 0.623
C 1.475 -1.782 -0.288
H -5.346 -0.300 -7.860
H -5.788 -3.577 -7.440
H -2.931 -2.429 -8.716
H -2.140 -2.953 0.995
H -4.075 1.479 1.057
H -1.061 4.472 2.725
H 3.307 3.893 0.965
H 3.208 -1.371 5.032
H 4.033 0.315 7.722
H 5.134 -0.490 0.433
H 2.138 -3.477 -1.222

C=C(C)COC(=O)OCc1ccc(Cl)cc1

Bonds of each atom but hydrogen, with their lengths:
C1: C2 2.515, H17 2.040, H18 2.043
C2: C1 2.515, C3 2.831, C4 2.838
C3: C2 2.831, H19 2.063, H20 2.064, H21 2.053
C4: C2 2.838, O5 2.700, H22 2.057, H23 2.059
O5: C4 2.700, C6 2.520
C6: O5 2.520, O7 2.274, O8 2.520
O7: C6 2.274
O8: C6 2.520, C9 2.728
C9: O8 2.728, C10 2.833, H24 2.053, H25 2.053
C10: C9 2.833, C11 2.634, C16 2.635
C11: C10 2.634, C12 2.626, H26 2.042
C12: C11 2.626, C13 2.623, H27 2.039
C13: C12 2.623, Cl14 3.272, C15 2.625
Cl14: C13 3.272
C15: C13 2.625, C16 2.625, H28 2.038
C16: C10 2.635, C15 2.625, H29 2.044

Angles: C1–C2–C3 123°, C1–C2–C4 123°, C3–C2–C4 114°, C2–C4–O5 113°, C4–O5–C6 115°, O5–C6–O7 126°, O5–C6–O8 108°, O7–C6–O8 126°, C6–O8–C9 114°, O8–C9–C10 111°, C9–C10–C11 121°, C9–C10–C16 120°, C11–C10–C16 119°, C10–C11–C12 121°, C11–C12–C13 119°, C12–C13–Cl14 119°, C12–C13–C15 121°, Cl14–C13–C15 119°, C13–C15–C16 119°, C10–C16–C15 121°

29
C=C(C)COC(=O)OCc1ccc(Cl)cc1
C -2.440 0.036 3.907
C -0.560 0.441 5.528
C -0.247 -0.998 7.946
C 1.445 2.401 5.090
O 1.190 3.645 2.707
C 2.257 2.434 0.772
O 3.567 0.580 0.903
O 1.631 3.664 -1.336
C 2.485 2.470 -3.635
C 0.743 0.372 -4.404
C 1.320 -2.137 -3.849
C -0.324 -4.071 -4.521
C -2.562 -3.470 -5.751
Cl -4.625 -5.868 -6.587
C -3.181 -0.985 -6.326
C -1.514 0.925 -5.647
H -2.621 1.109 2.181
H -3.848 -1.395 4.286
H -0.220 0.277 9.567
H 1.541 -2.029 7.953
H -1.777 -2.343 8.203
H 1.297 3.899 6.492
H 3.313 1.545 5.224
H 2.465 3.989 -5.016
H 4.404 1.791 -3.370
H 3.051 -2.569 -2.856
H 0.112 -6.017 -4.095
H -4.928 -0.568 -7.290
H -1.979 2.867 -6.084

O=[N+]([O-])c1cc(O)n[nH]1

Bonds of each atom but hydrogen, with their lengths:
O1: N2 2.302
N2: O1 2.302, O3 2.317, C4 2.705
O3: N2 2.317
C4: N2 2.705, C5 2.597, N9 2.535
C5: C4 2.597, C6 2.657, H10 2.025
C6: C5 2.657, O7 2.534, N8 2.509
O7: C6 2.534, H11 1.819
N8: C6 2.509, N9 2.541
N9: C4 2.535, N8 2.541, H12 1.898

Angles: O1–N2–O3 126°, O1–N2–C4 117°, O3–N2–C4 116°, N2–C4–C5 131°, N2–C4–N9 120°, C5–C4–N9 109°, C4–C5–C6 102°, C5–C6–O7 125°, C5–C6–N8 113°, O7–C6–N8 122°, C6–N8–N9 104°, C4–N9–N8 111°

12
O=[N+]([O-])c1cc(O)n[nH]1
O -0.301 3.060 -4.542
N -1.627 2.519 -2.740
O -3.786 3.270 -2.360
C -0.587 0.847 -0.885
C 1.736 -0.306 -0.755
C 1.549 -1.685 1.508
O 3.371 -3.153 2.481
N -0.668 -1.404 2.649
N -1.963 0.173 1.135
H 3.278 -0.169 -2.061
H 2.738 -3.865 4.030
H -3.736 0.716 1.538